Enthalpies of homolysis, computed (isolated molecules, 298.15 K, from a machine-learned potential, ±2 kJ/mol)

CSC1CC(=O)N(Br)C1:

| bond | radicals formed | enthalpy of homolysis (kJ/mol) |
| --- | --- | --- |
| C-S | [CH3] (methyl radical) + O=C1CC([S])CN1Br | 311.9 |
| C-S | C[S] + O=C1C[CH]CN1Br | 297.8 |
| Br-N | CSC1C[N]C(=O)C1 + [Br] (bromine atom) | 225.5 |
| C-H | [CH2]SC1CC(=O)N(Br)C1 + [H] (hydrogen atom) | 393.8 |
| C-H | CS[C]1CC(=O)N(Br)C1 + [H] (hydrogen atom) | 385.5 |
| C-H | CSC1[CH]C(=O)N(Br)C1 + [H] (hydrogen atom) | 393.9 |
| C-H | CSC1[CH]N(Br)C(=O)C1 + [H] (hydrogen atom) | 386.5 |

C=CCC=CC=CN:

| bond | radicals formed | enthalpy of homolysis (kJ/mol) |
| --- | --- | --- |
| C-C | [CH]=C (vinyl radical) + [CH2]C=CC=CN | 330.0 |
| C-C | [CH2]C=C (allyl radical) + [CH]=CC=CN | 363.0 |
| C-C | [CH]=CCC=C + [CH]=CN | 494.3 |
| C-N | [CH]=CC=CCC=C + [NH2] (amino radical) | 430.9 |
| C-H | [CH]=CCC=CC=CN + [H] (hydrogen atom) | 466.2 |
| C-H | C=[C]CC=CC=CN + [H] (hydrogen atom) | 451.0 |
| C-H | C=C[CH]C=CC=CN + [H] (hydrogen atom) | 295.7 |
| C-H | C=CC[C]=CC=CN + [H] (hydrogen atom) | 458.5 |
| C-H | C=CCC=[C]C=CN + [H] (hydrogen atom) | 415.1 |
| C-H | C=CCC=C[C]=CN + [H] (hydrogen atom) | 440.2 |
| C-H | C=CCC=CC=[C]N + [H] (hydrogen atom) | 448.9 |
| N-H | C=CCC=CC=C[NH] + [H] (hydrogen atom) | 338.8 |

ON=CN(Cc1ncn[nH]1)c1cc[nH]n1:

| bond | radicals formed | enthalpy of homolysis (kJ/mol) |
| --- | --- | --- |
| N-O | [OH] (hydroxyl radical) + [N]=CN(Cc1ncn[nH]1)c1cc[nH]n1 | 262.0 |
| C-N | [CH]=NO + c1n[nH]c(C[N]c2cc[nH]n2)n1 | 365.1 |
| C-N | ON=C[N]c1cc[nH]n1 + [CH2]c1ncn[nH]1 | 258.3 |
| C-C | [CH2]N(C=NO)c1cc[nH]n1 + [c]1ncn[nH]1 | 447.8 |
| C-N | ON=C[N]Cc1ncn[nH]1 + [c]1cc[nH]n1 | 399.3 |
| O-H | [O]N=CN(Cc1ncn[nH]1)c1cc[nH]n1 + [H] (hydrogen atom) | 370.0 |
| C-H | ON=[C]N(Cc1ncn[nH]1)c1cc[nH]n1 + [H] (hydrogen atom) | 444.3 |
| C-H | ON=CN([CH]c1ncn[nH]1)c1cc[nH]n1 + [H] (hydrogen atom) | 372.6 |
| C-H | ON=CN(Cc1n[c]n[nH]1)c1cc[nH]n1 + [H] (hydrogen atom) | 496.4 |
| N-H | ON=CN(CC1=NC=N[N]1)c1cc[nH]n1 + [H] (hydrogen atom) | 464.9 |
| C-H | ON=CN(Cc1ncn[nH]1)c1[c]c[nH]n1 + [H] (hydrogen atom) | 509.9 |
| C-H | ON=CN(Cc1ncn[nH]1)c1c[c][nH]n1 + [H] (hydrogen atom) | 501.3 |
| N-H | ON=CN(Cc1ncn[nH]1)C1=N[N]C=C1 + [H] (hydrogen atom) | 396.8 |

CON1CCC(F)CC1=O:

| bond | radicals formed | enthalpy of homolysis (kJ/mol) |
| --- | --- | --- |
| C-O | [CH3] (methyl radical) + [O]N1CCC(F)CC1=O | 248.7 |
| N-O | C[O] (methoxy radical) + O=C1CC(F)CC[N]1 | 252.2 |
| C-F | CON1CC[CH]CC1=O + [F] (fluorine atom) | 478.3 |
| C-H | [CH2]ON1CCC(F)CC1=O + [H] (hydrogen atom) | 413.3 |
| C-H | CON1[CH]CC(F)CC1=O + [H] (hydrogen atom) | 388.0 |
| C-H | CON1C[CH]C(F)CC1=O + [H] (hydrogen atom) | 425.5 |
| C-H | CON1CC[C](F)CC1=O + [H] (hydrogen atom) | 415.2 |
| C-H | CON1CCC(F)[CH]C1=O + [H] (hydrogen atom) | 404.4 |

Clc1cc(-c2ccccc2)no1:

| bond | radicals formed | enthalpy of homolysis (kJ/mol) |
| --- | --- | --- |
| C-Cl | [Cl] (chlorine atom) + [c]1cc(-c2ccccc2)no1 | 416.6 |
| C-C | Clc1c[c]no1 + [c]1ccccc1 (phenyl radical) | 516.1 |
| C-H | Clc1[c]c(-c2ccccc2)no1 + [H] (hydrogen atom) | 509.6 |
| C-H | Clc1cc(-c2[c]cccc2)no1 + [H] (hydrogen atom) | 470.9 |
| C-H | Clc1cc(-c2c[c]ccc2)no1 + [H] (hydrogen atom) | 472.5 |
| C-H | Clc1cc(-c2cc[c]cc2)no1 + [H] (hydrogen atom) | 473.0 |

O=S(=O)(CCc1ccccc1)NCBr:

| bond | radicals formed | enthalpy of homolysis (kJ/mol) |
| --- | --- | --- |
| C-S | O=[S](=O)NCBr + [CH2]Cc1ccccc1 | 330.7 |
| C-C | [CH2]S(=O)(=O)NCBr + [CH2]c1ccccc1 (benzyl radical) | 346.3 |
| C-C | [CH2]CS(=O)(=O)NCBr + [c]1ccccc1 (phenyl radical) | 436.3 |
| N-S | O=[S](=O)CCc1ccccc1 + [NH]CBr | 322.1 |
| C-N | [NH]S(=O)(=O)CCc1ccccc1 + [CH2]Br | 382.8 |
| C-Br | [CH2]NS(=O)(=O)CCc1ccccc1 + [Br] (bromine atom) | 281.3 |
| C-H | O=S(=O)([CH]Cc1ccccc1)NCBr + [H] (hydrogen atom) | 418.4 |
| C-H | O=S(=O)(C[CH]c1ccccc1)NCBr + [H] (hydrogen atom) | 376.7 |
| C-H | O=S(=O)(CCc1[c]cccc1)NCBr + [H] (hydrogen atom) | 472.1 |
| C-H | O=S(=O)(CCc1c[c]ccc1)NCBr + [H] (hydrogen atom) | 472.7 |
| C-H | O=S(=O)(CCc1cc[c]cc1)NCBr + [H] (hydrogen atom) | 473.2 |
| N-H | O=S(=O)(CCc1ccccc1)[N]CBr + [H] (hydrogen atom) | 448.0 |
| C-H | O=S(=O)(CCc1ccccc1)N[CH]Br + [H] (hydrogen atom) | 413.1 |

COCOC(=O)C(C)O:

| bond | radicals formed | enthalpy of homolysis (kJ/mol) |
| --- | --- | --- |
| C-O | [CH3] (methyl radical) + CC(O)C(=O)OC[O] | 347.9 |
| C-O | C[O] (methoxy radical) + [CH2]OC(=O)C(C)O | 374.4 |
| C-O | [CH2]OC + CC(O)C([O])=O | 385.3 |
| C-O | COC[O] + CC(O)[C]=O | 409.9 |
| C-C | COCO[C]=O + C[CH]O | 372.8 |
| C-C | COCOC(=O)[CH]O + [CH3] (methyl radical) | 319.2 |
| C-O | C[CH]C(=O)OCOC + [OH] (hydroxyl radical) | 374.4 |
| C-H | [CH2]OCOC(=O)C(C)O + [H] (hydrogen atom) | 408.7 |
| C-H | CO[CH]OC(=O)C(C)O + [H] (hydrogen atom) | 412.5 |
| C-H | COCOC(=O)[C](C)O + [H] (hydrogen atom) | 342.7 |
| C-H | [CH2]C(O)C(=O)OCOC + [H] (hydrogen atom) | 429.7 |
| O-H | COCOC(=O)C(C)[O] + [H] (hydrogen atom) | 461.7 |

COC(=O)c1cccc(C(=O)O)n1:

| bond | radicals formed | enthalpy of homolysis (kJ/mol) |
| --- | --- | --- |
| C-O | [CH3] (methyl radical) + [O]C(=O)c1cccc(C(=O)O)n1 | 373.6 |
| C-O | C[O] (methoxy radical) + O=[C]c1cccc(C(=O)O)n1 | 425.8 |
| C-C | CO[C]=O + O=C(O)c1ccc[c]n1 | 426.5 |
| C-C | COC(=O)c1ccc[c]n1 + O=[C]O | 429.8 |
| C-O | COC(=O)c1cccc([C]=O)n1 + [OH] (hydroxyl radical) | 474.1 |
| C-H | [CH2]OC(=O)c1cccc(C(=O)O)n1 + [H] (hydrogen atom) | 416.5 |
| C-H | COC(=O)c1[c]ccc(C(=O)O)n1 + [H] (hydrogen atom) | 483.8 |
| C-H | COC(=O)c1c[c]cc(C(=O)O)n1 + [H] (hydrogen atom) | 473.2 |
| C-H | COC(=O)c1cc[c]c(C(=O)O)n1 + [H] (hydrogen atom) | 485.9 |
| O-H | COC(=O)c1cccc(C([O])=O)n1 + [H] (hydrogen atom) | 474.2 |